**Calculated bond lengths and angles (gas phase, atoms numbered as in the SMILES, hydrogens last)**

CS/C(=N/O)Oc1ccnc(CNC(C)(C)C)c1

| bond | length (Å) |
| --- | --- |
| C1-S2 | 1.798 |
| S2-C3 | 1.742 |
| C3=N4 | 1.276 |
| N4-O5 | 1.404 |
| C3-O6 | 1.363 |
| O6-C7 | 1.376 |
| C7:C8 | 1.388 |
| C8:C9 | 1.384 |
| C9:N10 | 1.338 |
| N10:C11 | 1.334 |
| C11-C12 | 1.512 |
| C12-N13 | 1.456 |
| N13-C14 | 1.474 |
| C14-C15 | 1.531 |
| C14-C16 | 1.523 |
| C14-C17 | 1.524 |
| C11:C18 | 1.393 |
| C18:C7 | 1.381 |

| angle | value (degrees) |
| --- | --- |
| C1-S2-C3 | 100.1 |
| S2-C3-N4 | 122.4 |
| S2-C3-O6 | 112.1 |
| N4-C3-O6 | 125.5 |
| C3-N4-O5 | 111.0 |
| C3-O6-C7 | 118.1 |
| O6-C7-C8 | 116.2 |
| O6-C7-C18 | 123.7 |
| C8-C7-C18 | 120.1 |
| C7-C8-C9 | 117.3 |
| C8-C9-N10 | 124.2 |
| C9-N10-C11 | 117.1 |
| N10-C11-C12 | 115.9 |
| N10-C11-C18 | 123.6 |

CS/C(=N/O)c1c(N)nnnc1Cl

| bond | length (Å) |
| --- | --- |
| C1-S2 | 1.797 |
| S2-C3 | 1.743 |
| C3=N4 | 1.283 |
| N4-O5 | 1.411 |
| C3-C6 | 1.480 |
| C6:C7 | 1.401 |
| C7-N8 | 1.354 |
| C7:N9 | 1.345 |
| N9:N10 | 1.311 |
| N10:N11 | 1.321 |
| N11:C12 | 1.332 |
| C12-Cl13 | 1.716 |
| C12:C6 | 1.380 |

| angle | value (degrees) |
| --- | --- |
| C1-S2-C3 | 100.6 |
| S2-C3-N4 | 120.2 |
| S2-C3-C6 | 114.8 |
| N4-C3-C6 | 124.9 |
| C3-N4-O5 | 110.7 |
| C3-C6-C7 | 121.9 |
| C3-C6-C12 | 124.5 |
| C7-C6-C12 | 113.6 |
| C6-C7-N8 | 122.5 |
| C6-C7-N9 | 121.3 |
| N8-C7-N9 | 116.1 |
| C7-N9-N10 | 120.3 |
| N9-N10-N11 | 122.1 |
| N10-N11-C12 | 118.5 |

CS/C(=N\O)c1cc(O[C@H]2CCNC2)c(C(N)=O)cc1[N+](=O)[O-]

| bond | length (Å) |
| --- | --- |
| C1-S2 | 1.807 |
| S2-C3 | 1.758 |
| C3=N4 | 1.282 |
| N4-O5 | 1.393 |
| C3-C6 | 1.483 |
| C6:C7 | 1.390 |
| C7:C8 | 1.396 |
| C8-O9 | 1.358 |
| O9-C10 | 1.440 |
| C10-C11 | 1.525 |
| C11-C12 | 1.552 |
| C12-N13 | 1.469 |
| N13-C14 | 1.458 |
| C8:C15 | 1.406 |
| C15-C16 | 1.509 |
| C16-N17 | 1.352 |
| C16=O18 | 1.218 |
| C15:C19 | 1.391 |
| C19:C20 | 1.380 |
| C20-N21 | 1.462 |
| N21=O22 | 1.225 |
| N21-O23 | 1.220 |
| C20:C6 | 1.394 |
| C14-C10 | 1.529 |

| angle | value (degrees) |
| --- | --- |
| C1-S2-C3 | 103.3 |
| S2-C3-N4 | 128.7 |
| S2-C3-C6 | 115.9 |
| N4-C3-C6 | 115.1 |
| C3-N4-O5 | 112.7 |
| C3-C6-C7 | 118.2 |
| C3-C6-C20 | 124.0 |
| C7-C6-C20 | 117.7 |
| C6-C7-C8 | 121.5 |
| C7-C8-O9 | 122.0 |
| C7-C8-C15 | 120.0 |
| O9-C8-C15 | 118.0 |
| C8-O9-C10 | 119.6 |
| O9-C10-C11 | 106.1 |

CS/C(=N/O)n1cc(Br)nc1/C=C/NNCN

| bond | length (Å) |
| --- | --- |
| C1-S2 | 1.797 |
| S2-C3 | 1.747 |
| C3=N4 | 1.280 |
| N4-O5 | 1.399 |
| C3-N6 | 1.406 |
| N6:C7 | 1.390 |
| C7:C8 | 1.360 |
| C8-Br9 | 1.865 |
| C8:N10 | 1.363 |
| N10:C11 | 1.319 |
| C11-C12 | 1.445 |
| C12=C13 | 1.345 |
| C13-N14 | 1.376 |
| N14-N15 | 1.405 |
| N15-C16 | 1.469 |
| C16-N17 | 1.438 |
| C11:N6 | 1.378 |

| angle | value (degrees) |
| --- | --- |
| C1-S2-C3 | 100.2 |
| S2-C3-N4 | 120.9 |
| S2-C3-N6 | 113.9 |
| N4-C3-N6 | 125.2 |
| C3-N4-O5 | 111.9 |
| C3-N6-C7 | 125.1 |
| C3-N6-C11 | 127.6 |
| C7-N6-C11 | 107.3 |
| N6-C7-C8 | 104.2 |
| C7-C8-Br9 | 126.2 |
| C7-C8-N10 | 112.3 |
| Br9-C8-N10 | 121.5 |
| C8-N10-C11 | 105.4 |
| N10-C11-C12 | 126.6 |

CS/C(=N/O)n1cc(Br)nc1/C=C\NNCN

| bond | length (Å) |
| --- | --- |
| C1-S2 | 1.797 |
| S2-C3 | 1.747 |
| C3=N4 | 1.279 |
| N4-O5 | 1.397 |
| C3-N6 | 1.407 |
| N6:C7 | 1.389 |
| C7:C8 | 1.358 |
| C8-Br9 | 1.864 |
| C8:N10 | 1.365 |
| N10:C11 | 1.329 |
| C11-C12 | 1.435 |
| C12=C13 | 1.356 |
| C13-N14 | 1.360 |
| N14-N15 | 1.406 |
| N15-C16 | 1.467 |
| C16-N17 | 1.445 |
| C11:N6 | 1.378 |

| angle | value (degrees) |
| --- | --- |
| C1-S2-C3 | 100.1 |
| S2-C3-N4 | 121.2 |
| S2-C3-N6 | 113.9 |
| N4-C3-N6 | 124.9 |
| C3-N4-O5 | 111.7 |
| C3-N6-C7 | 125.1 |
| C3-N6-C11 | 127.0 |
| C7-N6-C11 | 107.7 |
| N6-C7-C8 | 104.5 |
| C7-C8-Br9 | 126.8 |
| C7-C8-N10 | 112.0 |
| Br9-C8-N10 | 121.2 |
| C8-N10-C11 | 105.7 |
| N10-C11-C12 | 126.2 |

CS/C(=N\O)n1cc(Br)nc1/C=C/NNCN

| bond | length (Å) |
| --- | --- |
| C1-S2 | 1.807 |
| S2-C3 | 1.754 |
| C3=N4 | 1.281 |
| N4-O5 | 1.393 |
| C3-N6 | 1.408 |
| N6:C7 | 1.389 |
| C7:C8 | 1.360 |
| C8-Br9 | 1.866 |
| C8:N10 | 1.364 |
| N10:C11 | 1.320 |
| C11-C12 | 1.446 |
| C12=C13 | 1.343 |
| C13-N14 | 1.381 |
| N14-N15 | 1.410 |
| N15-C16 | 1.454 |
| C16-N17 | 1.459 |
| C11:N6 | 1.379 |

| angle | value (degrees) |
| --- | --- |
| C1-S2-C3 | 102.9 |
| S2-C3-N4 | 129.3 |
| S2-C3-N6 | 115.4 |
| N4-C3-N6 | 115.1 |
| C3-N4-O5 | 112.2 |
| C3-N6-C7 | 124.6 |
| C3-N6-C11 | 128.0 |
| C7-N6-C11 | 107.4 |
| N6-C7-C8 | 104.2 |
| C7-C8-Br9 | 126.3 |
| C7-C8-N10 | 112.3 |
| Br9-C8-N10 | 121.4 |
| C8-N10-C11 | 105.4 |
| N10-C11-C12 | 126.5 |